Computed bond dissociation enthalpies (isolated molecules, 298.15 K, ±0.6 kcal/mol)

COC(=O)CNC(=O)C(N)N(C)C:

bond: radicals formed | bond dissociation enthalpy (kcal/mol)
C-N: COC(=O)CNC(=O)[CH]N + C[N]C | 70.4
C-N: COC(=O)CNC(=O)[CH]N(C)C + amino radical, [NH2] | 78.9
C-N: C[N]C(N)C(=O)NCC(=O)OC + methyl radical, [CH3] | 80.4
C-C: COC(=O)CN[C]=O + CN(C)[CH]N | 83.5
C-H: COC(=O)CNC(=O)[C](N)N(C)C + hydrogen atom, [H] | 83.5
C-H: COC(=O)[CH]NC(=O)C(N)N(C)C + hydrogen atom, [H] | 83.9
C-C: CO[C]=O + [CH2]NC(=O)C(N)N(C)C | 86.3
C-O: methyl radical, [CH3] + CN(C)C(N)C(=O)NCC([O])=O | 88.6
C-N: [CH2]C(=O)OC + CN(C)C(N)C([NH])=O | 94.8
C-H: [CH2]N(C)C(N)C(=O)NCC(=O)OC + hydrogen atom, [H] | 96.3
C-H: [CH2]OC(=O)CNC(=O)C(N)N(C)C + hydrogen atom, [H] | 99.6
C-N: COC(=O)C[NH] + CN(C)C(N)[C]=O | 100.2
C-O: methoxy radical, C[O] + CN(C)C(N)C(=O)NC[C]=O | 100.5
N-H: COC(=O)CNC(=O)C([NH])N(C)C + hydrogen atom, [H] | 100.6
N-H: COC(=O)C[N]C(=O)C(N)N(C)C + hydrogen atom, [H] | 113.0

COC(=O)CNC(=O)C(N)NC(C)=O:

C-N: COC(=O)CNC(=O)[CH]NC(C)=O + amino radical, [NH2] | 77.2
C-H: COC(=O)CNC(=O)[C](N)NC(C)=O + hydrogen atom, [H] | 82.5
C-H: COC(=O)[CH]NC(=O)C(N)NC(C)=O + hydrogen atom, [H] | 84.8
C-C: CO[C]=O + [CH2]NC(=O)C(N)NC(C)=O | 86.4
C-C: COC(=O)CN[C]=O + CC(=O)N[CH]N | 86.7
C-N: COC(=O)CNC(=O)[CH]N + CC([NH])=O | 89.0
C-C: COC(=O)CNC(=O)C(N)N[C]=O + methyl radical, [CH3] | 89.3
C-O: methyl radical, [CH3] + CC(=O)NC(N)C(=O)NCC([O])=O | 89.9
C-N: [CH2]C(=O)OC + CC(=O)NC(N)C([NH])=O | 96.3
C-N: COC(=O)CNC(=O)C([NH])N + acetyl radical, C[C]=O | 98.5
C-H: [CH2]C(=O)NC(N)C(=O)NCC(=O)OC + hydrogen atom, [H] | 99.4
C-H: [CH2]OC(=O)CNC(=O)C(N)NC(C)=O + hydrogen atom, [H] | 99.9
C-O: methoxy radical, C[O] + CC(=O)NC(N)C(=O)NC[C]=O | 101.6
C-N: COC(=O)C[NH] + CC(=O)NC(N)[C]=O | 103.9
N-H: COC(=O)CNC(=O)C([NH])NC(C)=O + hydrogen atom, [H] | 104.3
N-H: COC(=O)CNC(=O)C(N)[N]C(C)=O + hydrogen atom, [H] | 110.0
N-H: COC(=O)C[N]C(=O)C(N)NC(C)=O + hydrogen atom, [H] | 111.7